Enthalpies of homolysis, computed (gas phase, 298.15 K, some bonds left out, machine-learned potential, ±0.4 kcal/mol)

PC=CBr

| bond | radicals formed | enthalpy of homolysis (kcal/mol) |
| --- | --- | --- |
| C-P | [PH2] + [CH]=CBr | 81.4 |
| C-Br | [CH]=CP + bromine atom ([Br]) | 79.3 |
| P-H | [PH]C=CBr + hydrogen atom ([H]) | 76.4 |
| C-H | P[C]=CBr + hydrogen atom ([H]) | 102.1 |
| C-H | PC=[C]Br + hydrogen atom ([H]) | 107.2 |

CC(C)(O)CF

| bond | radicals formed | enthalpy of homolysis (kcal/mol) |
| --- | --- | --- |
| C-C | methyl radical ([CH3]) + C[C](O)CF | 86.6 |
| C-O | C[C](C)CF + hydroxyl radical ([OH]) | 96.9 |
| C-C | C[C](C)O + [CH2]F | 88.9 |
| C-F | [CH2]C(C)(C)O + fluorine atom ([F]) | 114.5 |
| C-H | [CH2]C(C)(O)CF + hydrogen atom ([H]) | 103.0 |
| O-H | CC(C)([O])CF + hydrogen atom ([H]) | 107.9 |
| C-H | CC(C)(O)[CH]F + hydrogen atom ([H]) | 101.2 |

CC(=O)c1ccncn1

| bond | radicals formed | enthalpy of homolysis (kcal/mol) |
| --- | --- | --- |
| C-C | methyl radical ([CH3]) + O=[C]c1ccncn1 | 89.6 |
| C-C | acetyl radical (C[C]=O) + [c]1ccncn1 | 92.2 |
| C-H | [CH2]C(=O)c1ccncn1 + hydrogen atom ([H]) | 95.4 |
| C-H | CC(=O)c1[c]cncn1 + hydrogen atom ([H]) | 116.1 |
| C-H | CC(=O)c1c[c]ncn1 + hydrogen atom ([H]) | 107.2 |
| C-H | CC(=O)c1ccn[c]n1 + hydrogen atom ([H]) | 109.2 |

C[Si](C)(C)CCC=O

| bond | radicals formed | enthalpy of homolysis (kcal/mol) |
| --- | --- | --- |
| C-Si | methyl radical ([CH3]) + C[Si](C)CCC=O | 93.0 |
| C-Si | C[Si](C)C + [CH2]CC=O | 90.1 |
| C-C | [CH2][Si](C)(C)C + [CH2]C=O | 80.2 |
| C-C | [CH2]C[Si](C)(C)C + formyl radical ([CH]=O) | 81.4 |
| C-H | [CH2][Si](C)(C)CCC=O + hydrogen atom ([H]) | 101.4 |
| C-H | C[Si](C)(C)[CH]CC=O + hydrogen atom ([H]) | 97.8 |
| C-H | C[Si](C)(C)C[CH]C=O + hydrogen atom ([H]) | 85.7 |
| C-H | C[Si](C)(C)CC[C]=O + hydrogen atom ([H]) | 89.0 |

CCCC(O)CN(C)C

| bond | radicals formed | enthalpy of homolysis (kcal/mol) |
| --- | --- | --- |
| C-C | methyl radical ([CH3]) + [CH2]CC(O)CN(C)C | 89.5 |
| C-C | ethyl radical ([CH2]C) + [CH2]C(O)CN(C)C | 89.8 |
| C-C | [CH2]CC + CN(C)C[CH]O | 85.4 |
| C-O | CCC[CH]CN(C)C + hydroxyl radical ([OH]) | 98.0 |
| C-C | CCC[CH]O + [CH2]N(C)C | 81.1 |
| C-N | [CH2]C(O)CCC + C[N]C | 82.5 |
| C-N | CCCC(O)C[N]C + methyl radical ([CH3]) | 78.4 |
| C-H | [CH2]CCC(O)CN(C)C + hydrogen atom ([H]) | 101.4 |
| C-H | C[CH]CC(O)CN(C)C + hydrogen atom ([H]) | 99.4 |
| C-H | CC[CH]C(O)CN(C)C + hydrogen atom ([H]) | 100.7 |
| C-H | CCC[C](O)CN(C)C + hydrogen atom ([H]) | 92.5 |
| O-H | CCCC([O])CN(C)C + hydrogen atom ([H]) | 105.4 |
| C-H | CCCC(O)[CH]N(C)C + hydrogen atom ([H]) | 95.3 |
| C-H | [CH2]N(C)CC(O)CCC + hydrogen atom ([H]) | 93.5 |

CC(=O)ON=CCCl

| bond | radicals formed | enthalpy of homolysis (kcal/mol) |
| --- | --- | --- |
| C-C | methyl radical ([CH3]) + O=[C]ON=CCCl | 92.7 |
| C-O | acetyl radical (C[C]=O) + [O]N=CCCl | 73.2 |
| N-O | CC([O])=O + [N]=CCCl | 50.9 |
| C-C | [CH]=NOC(C)=O + [CH2]Cl | 93.4 |
| C-Cl | [CH2]C=NOC(C)=O + chlorine atom ([Cl]) | 68.6 |
| C-H | [CH2]C(=O)ON=CCCl + hydrogen atom ([H]) | 98.6 |
| C-H | CC(=O)ON=[C]CCl + hydrogen atom ([H]) | 105.9 |
| C-H | CC(=O)ON=C[CH]Cl + hydrogen atom ([H]) | 85.7 |

CB(C)CCN

| bond | radicals formed | enthalpy of homolysis (kcal/mol) |
| --- | --- | --- |
| C-B | methyl radical ([CH3]) + C[B]CCN | 103.5 |
| C-B | C[B]C + [CH2]CN | 101.5 |
| C-C | [CH2]B(C)C + [CH2]N | 74.9 |
| C-N | [CH2]CB(C)C + amino radical ([NH2]) | 82.0 |
| C-H | [CH2]B(C)CCN + hydrogen atom ([H]) | 96.3 |
| C-H | CB(C)[CH]CN + hydrogen atom ([H]) | 92.3 |
| C-H | CB(C)C[CH]N + hydrogen atom ([H]) | 87.7 |

CN(C=O)CC#N

| bond | radicals formed | enthalpy of homolysis (kcal/mol) |
| --- | --- | --- |
| C-N | methyl radical ([CH3]) + N#CC[N]C=O | 94.7 |
| C-N | C[N]CC#N + formyl radical ([CH]=O) | 93.7 |
| C-N | C[N]C=O + [CH2]C#N | 83.0 |
| C-C | [CH2]N(C)C=O + [C]#N | 109.9 |
| C-H | [CH2]N(C=O)CC#N + hydrogen atom ([H]) | 95.2 |
| C-H | CN([C]=O)CC#N + hydrogen atom ([H]) | 95.3 |
| C-H | CN([CH]C#N)C=O + hydrogen atom ([H]) | 84.3 |